## Dissociation curves of CNOC(C)=O and C1CCOC1 (tetrahydrofuran), H···O (computed, gas phase, molecules kept rigid in the shapes that they have in contact, zero with the same shapes far apart, from a machine-learned potential, ±0.4 kJ/mol)

distance (Å): energy (kJ/mol)
1.64: -9.9
1.84: -26.8
2.04: -30.5
2.24: -28.7
2.44: -24.8
2.74: -18.8
3.04: -13.8
3.54: -8.2
4.04: -5.0
5.04: -2.1
6.04: -1.0
8.04: -0.4